**Conformers, calculated (isolated molecules, atoms numbered as in the SMILES, hydrogens last, machine-learned potential, ±0.4 kJ/mol)**

CC(C)(CC(F)(F)F)[C@@H]1CN[C@@H](F)C[C@@H]1C(=O)Nc1cnccn1:

| conformer | shape | relative energy (kJ/mol) |
| --- | --- | --- |
| 1 | C1-C2-C4-C5 77°; C2-C4-C5-F6 -50°; C1-C2-C9-C10 61°; C14-C15-C16-O17 122°; C15-C16-N18-C19 -178°; hydrogen bond N18-H···N11 1.98 Å | 0.00 |
| 2 | C1-C2-C4-C5 39°; C2-C4-C5-F6 50°; C1-C2-C9-C10 174°; C14-C15-C16-O17 -60°; C15-C16-N18-C19 179°; C2 on C9 equatorial; F13 on C12 equatorial; C16 on C15 axial | 8.43 |
| 3 | C1-C2-C4-C5 -43°; C2-C4-C5-F6 71°; C1-C2-C9-C10 -60°; C14-C15-C16-O17 -64°; C15-C16-N18-C19 180°; C2 on C9 equatorial; F13 on C12 equatorial; C16 on C15 axial | 9.23 |
| 4 | C1-C2-C4-C5 38°; C2-C4-C5-F6 170°; C1-C2-C9-C10 170°; C14-C15-C16-O17 -66°; C15-C16-N18-C19 -180° | 13.74 |
| 5 | C1-C2-C4-C5 -57°; C2-C4-C5-F6 -67°; C1-C2-C9-C10 160°; C14-C15-C16-O17 131°; C15-C16-N18-C19 -178°; hydrogen bond N18-H···N11 2.01 Å | 18.38 |

CC(C)(CC(F)(F)F)[C@@H]1CN[C@H](F)C[C@H]1C(=O)Nc1cnccn1:

| conformer | shape | relative energy (kJ/mol) |
| --- | --- | --- |
| 1 | C1-C2-C4-C5 -41°; C2-C4-C5-F6 -168°; C1-C2-C9-C10 -171°; C14-C15-C16-O17 67°; C15-C16-N18-C19 -180°; C2 on C9 equatorial; F13 on C12 axial; C16 on C15 equatorial | 0.00 |
| 2 | C1-C2-C4-C5 48°; C2-C4-C5-F6 -72°; C1-C2-C9-C10 -50°; C14-C15-C16-O17 -108°; C15-C16-N18-C19 179°; hydrogen bond N18-H···N11 2.04 Å | 4.26 |
| 3 | C1-C2-C4-C5 10°; C2-C4-C5-F6 59°; C1-C2-C9-C10 -62°; C14-C15-C16-O17 70°; C15-C16-N18-C19 178°; C2 on C9 equatorial; F13 on C12 axial; C16 on C15 equatorial | 6.92 |
| 4 | C1-C2-C4-C5 22°; C2-C4-C5-F6 168°; C1-C2-C9-C10 58°; C14-C15-C16-O17 88°; C15-C16-N18-C19 178°; C2 on C9 equatorial; F13 on C12 axial; C16 on C15 equatorial | 13.97 |
| 5 | C1-C2-C4-C5 176°; C2-C4-C5-F6 -61°; C1-C2-C9-C10 68°; C14-C15-C16-O17 94°; C15-C16-N18-C19 175° | 15.47 |